Enthalpies of homolysis, calculated (isolated molecules, 298.15 K, some bonds left out, from a machine-learned potential, ±0.03 eV)

CNCC(C)(C)C(O)C(=O)COB(O)n1nnnc1Cl:

bond,radicals formed,enthalpy of homolysis (eV)
C-N,methyl radical ([CH3]) + CC(C)(C[NH])C(O)C(=O)COB(O)n1nnnc1Cl,3.573
C-N,C[NH] + [CH2]C(C)(C)C(O)C(=O)COB(O)n1nnnc1Cl,3.772
C-C,[CH2]NC + C[C](C)C(O)C(=O)COB(O)n1nnnc1Cl,3.641
C-C,CNC[C](C)C(O)C(=O)COB(O)n1nnnc1Cl + methyl radical ([CH3]),3.861
C-C,CNC[C](C)C + O=C([CH]O)COB(O)n1nnnc1Cl,3.404
C-O,CNCC(C)(C)[CH]C(=O)COB(O)n1nnnc1Cl + hydroxyl radical ([OH]),3.961
C-C,CNCC(C)(C)[CH]O + O=[C]COB(O)n1nnnc1Cl,3.545
C-C,CNCC(C)(C)C(O)[C]=O + [CH2]OB(O)n1nnnc1Cl,3.655
C-O,[CH2]C(=O)C(O)C(C)(C)CNC + [O]B(O)n1nnnc1Cl,4.066
B-O,CNCC(C)(C)C(O)C(=O)C[O] + O[B]n1nnnc1Cl,6.287
B-N,CNCC(C)(C)C(O)C(=O)CO[B]O + ClC1=NN=N[N]1,5.718
C-Cl,CNCC(C)(C)C(O)C(=O)COB(O)n1[c]nnn1 + chlorine atom ([Cl]),4.312
C-H,[CH2]NCC(C)(C)C(O)C(=O)COB(O)n1nnnc1Cl + hydrogen atom ([H]),4.103
N-H,C[N]CC(C)(C)C(O)C(=O)COB(O)n1nnnc1Cl + hydrogen atom ([H]),4.064
C-H,CN[CH]C(C)(C)C(O)C(=O)COB(O)n1nnnc1Cl + hydrogen atom ([H]),4.062
C-H,[CH2]C(C)(CNC)C(O)C(=O)COB(O)n1nnnc1Cl + hydrogen atom ([H]),4.428
O-H,CNCC(C)(C)C([O])C(=O)COB(O)n1nnnc1Cl + hydrogen atom ([H]),4.672
O-H,CNCC(C)(C)C(O)C(=O)COB([O])n1nnnc1Cl + hydrogen atom ([H]),5.351

CNCC(C)(CN(C)C)c1cc(F)nnn1:

bond,radicals formed,enthalpy of homolysis (eV)
C-N,methyl radical ([CH3]) + CN(C)CC(C)(C[NH])c1cc(F)nnn1,3.581
C-N,C[NH] + [CH2]C(C)(CN(C)C)c1cc(F)nnn1,3.693
C-C,[CH2]NC + C[C](CN(C)C)c1cc(F)nnn1,2.995
C-C,CNC[C](CN(C)C)c1cc(F)nnn1 + methyl radical ([CH3]),3.348
C-C,CNC[C](C)c1cc(F)nnn1 + [CH2]N(C)C,3.013
C-N,[CH2]C(C)(CNC)c1cc(F)nnn1 + C[N]C,3.495
C-N,C[N]CC(C)(CNC)c1cc(F)nnn1 + methyl radical ([CH3]),3.344
C-C,CNC[C](C)CN(C)C + Fc1c[c]nnn1,4.403
C-F,CNCC(C)(CN(C)C)c1c[c]nnn1 + fluorine atom ([F]),5.400
C-H,[CH2]NCC(C)(CN(C)C)c1cc(F)nnn1 + hydrogen atom ([H]),3.993
N-H,C[N]CC(C)(CN(C)C)c1cc(F)nnn1 + hydrogen atom ([H]),4.129
C-H,CN[CH]C(C)(CN(C)C)c1cc(F)nnn1 + hydrogen atom ([H]),3.901
C-H,CNCC(C)([CH]N(C)C)c1cc(F)nnn1 + hydrogen atom ([H]),4.064
C-H,[CH2]N(C)CC(C)(CNC)c1cc(F)nnn1 + hydrogen atom ([H]),4.079
C-H,CNCC(C)(CN(C)C)c1[c]c(F)nnn1 + hydrogen atom ([H]),4.851

CNCC(C)C1CCCO1:

bond,radicals formed,enthalpy of homolysis (eV)
C-N,methyl radical ([CH3]) + CC(C[NH])C1CCCO1,3.514
C-N,C[NH] + [CH2]C(C)C1CCCO1,3.606
C-C,[CH2]NC + C[CH]C1CCCO1,3.547
C-C,CNC[CH]C1CCCO1 + methyl radical ([CH3]),3.911
C-C,C[CH]CNC + [CH]1CCCO1,3.682
C-H,[CH2]NCC(C)C1CCCO1 + hydrogen atom ([H]),3.975
N-H,C[N]CC(C)C1CCCO1 + hydrogen atom ([H]),4.062
C-H,CN[CH]C(C)C1CCCO1 + hydrogen atom ([H]),3.906
C-H,CNC[C](C)C1CCCO1 + hydrogen atom ([H]),4.278
C-H,[CH2]C(CNC)C1CCCO1 + hydrogen atom ([H]),4.415
C-H,CNCC(C)[C]1CCCO1 + hydrogen atom ([H]),4.026
C-H,CNCC(C)C1[CH]CCO1 + hydrogen atom ([H]),4.284
C-H,CNCC(C)C1C[CH]CO1 + hydrogen atom ([H]),4.242
C-H,CNCC(C)C1CC[CH]O1 + hydrogen atom ([H]),4.069